## Electron affinities of radicals (computed, gas phase, 298.15 K, from a machine-learned potential, ±0.02 eV)

radical	anion	electron affinity (eV)
COc1cnc(C[NH])c(C=NO)c1	COc1cnc(C[NH-])c(C=NO)c1	1.282
CC(=O)N[C](N)C(=O)NCN(C)C	CC(=O)N[C-](N)C(=O)NCN(C)C	1.310
CC[Si](C)(C[N]C)c1ncns1	CC[Si](C)(C[N-]C)c1ncns1	1.612
NC(=O)[C]1CCC(N)CC1O	NC(=O)[C-]1CCC(N)CC1O	1.795
CC(=O)NC([NH])C(=O)NCN(C)C	CC(=O)NC([NH-])C(=O)NCN(C)C	1.831
[CH2]C(=O)NC(N)C(=O)NCN(C)C	[CH2-]C(=O)NC(N)C(=O)NCN(C)C	1.942
CC(C)(C)C=CC[O]	CC(C)(C)C=CC[O-]	1.968
[CH2]C(=O)OCNc1cccc(CC)c1	[CH2-]C(=O)OCNc1cccc(CC)c1	2.060
COC(=O)CC([NH])(O)c1ccc(C(F)(F)F)cc1	COC(=O)CC([NH-])(O)c1ccc(C(F)(F)F)cc1	2.087
CCc1cccc([N]COC(C)=O)c1	CCc1cccc([N-]COC(C)=O)c1	2.099
COc1cnc(CN)c(C=N[O])c1	COc1cnc(CN)c(C=N[O-])c1	2.165
CP(C)CC(=O)[CH]C(O)Cc1ccccc1	CP(C)CC(=O)[CH-]C(O)Cc1ccccc1	2.417
O=C1C[C]1OC(F)(F)F	O=C1C[C-]1OC(F)(F)F	2.418
CP(C)[CH]C(=O)CC(O)Cc1ccccc1	CP(C)[CH-]C(=O)CC(O)Cc1ccccc1	2.465
COC(=O)[CH]C(N)(O)c1ccc(C(F)(F)F)cc1	COC(=O)[CH-]C(N)(O)c1ccc(C(F)(F)F)cc1	2.550
[CH2]C(=O)C1CCCC(C(=O)O)O1	[CH2-]C(=O)C1CCCC(C(=O)O)O1	2.587
[CH2]C(=O)Nc1ccncc1[N+](=O)[O-]	[CH2-]C(=O)Nc1ccncc1[N+](=O)[O-]	2.670
CP(C)CC(=O)CC([O])Cc1ccccc1	CP(C)CC(=O)CC([O-])Cc1ccccc1	2.754
COC(=O)CC(N)([O])c1ccc(C(F)(F)F)cc1	COC(=O)CC(N)([O-])c1ccc(C(F)(F)F)cc1	2.908
NC(=O)C1CCC(N)CC1[O]	NC(=O)C1CCC(N)CC1[O-]	2.952
CC(=O)[N]C(N)C(=O)NCN(C)C	CC(=O)[N-]C(N)C(=O)NCN(C)C	3.222
CC(=O)NC(N)C(=O)[N]CN(C)C	CC(=O)NC(N)C(=O)[N-]CN(C)C	3.231
[NH]C(=O)C1CCC(N)CC1O	[NH-]C(=O)C1CCC(N)CC1O	3.376
CC(=O)[N]c1ccncc1[N+](=O)[O-]	CC(=O)[N-]c1ccncc1[N+](=O)[O-]	3.694
CC(=O)C1CCCC(C([O])=O)O1	CC(=O)C1CCCC(C(=O)[O-])O1	3.919